Calculated conformers of C=C/C=C(/C=O)C(=O)c1ccc(OC)cc1 (isolated molecules, atoms numbered as in the SMILES, hydrogens last, ±0.4 kJ/mol):

conformer: shape | energy above the lowest (kJ/mol)
- 1: C1-C2-C3-C4 178°; C3-C4-C5-O6 -178°; C3-C4-C7-O8 57°; C4-C7-C9-C10 -171°; C11-C12-O13-C14 179° | 0.00
- 2: C1-C2-C3-C4 -179°; C3-C4-C5-O6 12°; C3-C4-C7-O8 128°; C4-C7-C9-C10 166°; C11-C12-O13-C14 179° | 0.06
- 3: C1-C2-C3-C4 -179°; C3-C4-C5-O6 177°; C3-C4-C7-O8 -58°; C4-C7-C9-C10 169°; C11-C12-O13-C14 -1° | 0.34
- 4: C1-C2-C3-C4 179°; C3-C4-C5-O6 -11°; C3-C4-C7-O8 -128°; C4-C7-C9-C10 17°; C11-C12-O13-C14 180° | 0.34